# Geometry, calculated (gas phase, Å, at the energy minimum)

24
C6H13NO3S
H 0.750 1.399 0.265
O 0.320 -2.270 2.225
H 1.101 -0.131 3.774
O 2.476 -1.281 1.471
H -1.822 1.141 -2.472
S 1.067 -1.155 1.710
C 0.174 0.914 -1.735
C 0.291 -0.697 0.166
N -1.132 -0.534 0.391
H 1.345 -0.143 -2.886
H -1.708 -1.133 -1.571
C -1.840 -0.300 -0.872
C 0.886 0.569 -0.429
C 0.792 0.214 2.790
H -0.267 0.454 2.778
C -1.328 0.978 -1.515
H -1.551 1.825 -0.863
O 0.401 -0.081 -2.726
H -2.901 -0.208 -0.648
H -1.484 -1.375 0.833
H 1.401 1.056 2.476
H 0.534 1.883 -2.092
H 0.541 -1.557 -0.473
H 1.955 0.432 -0.595

Structure: CS(=O)(=O)[C@@H]1C[C@@H](O)CCN1